Geometry and vibrations of CC(C)(C)c1cc([N+](=O)[O-])no1, C7H10N2O3, computed (gas phase, Å, at the energy minimum):

Frequencies (harmonic, cm-1): 34, 50, 105, 131, 214, 232, 238, 274, 287, 289, 339, 344, 434, 439, 473, 552, 612, 616, 727, 776, 828, 830, 845, 954, 962, 972, 974, 993, 1035, 1055, 1058, 1097, 1204, 1250, 1262, 1316, 1365, 1404, 1406, 1433, 1456, 1487, 1495, 1496, 1511, 1511, 1517, 1537, 1611, 1634, 3036, 3038, 3041, 3115, 3117, 3118, 3122, 3128, 3131, 3308
Zero-point energy: 108.4 kcal/mol
Entropy at 298.15 K (vibrations below 60 cm^-1 counted as 60): 443.0 J/(mol K)
Rotational constants (GHz): 2.311, 0.516, 0.464

22
CC(C)(C)c1cc([N+](=O)[O-])no1 C7H10N2O3
C -0.37 -1.20 -1.61
C 0.54 -0.16 -0.97
C 1.95 -0.73 -0.79
C 0.59 1.10 -1.84
C -0.01 0.21 0.38
C -1.10 -0.19 1.09
C -0.98 0.57 2.27
N -1.90 0.55 3.40
O -1.67 1.27 4.35
O -2.84 -0.23 3.29
N 0.05 1.36 2.30
O 0.67 1.13 1.09
H 0.02 -1.47 -2.59
H -0.42 -2.11 -1.00
H -1.38 -0.82 -1.74
H 2.35 -1.00 -1.76
H 1.93 -1.61 -0.16
H 2.61 0.01 -0.34
H -0.41 1.52 -1.98
H 0.99 0.84 -2.82
H 1.23 1.86 -1.40
H -1.86 -0.91 0.84